Conformers (calculated, gas phase, atoms numbered as in the SMILES, hydrogens last, ±0.1 kcal/mol)

C#CCNC(=O)CC#C:

conformer  shape                                                relative energy (kcal/mol)
1          C2-C3-N4-C5 -172°; C3-N4-C5-O6 0°; N4-C5-C7-C8 2°    0.00
2          C2-C3-N4-C5 -155°; C3-N4-C5-O6 0°; N4-C5-C7-C8 3°    0.07
3          C2-C3-N4-C5 142°; C3-N4-C5-O6 2°; N4-C5-C7-C8 -1°    0.12
4          C2-C3-N4-C5 -137°; C3-N4-C5-O6 -1°; N4-C5-C7-C8 2°   0.14
5          C2-C3-N4-C5 73°; C3-N4-C5-O6 -165°; N4-C5-C7-C8 65°  4.42

O=C[C@@H](O)[C@@H](O)Cc1ccccc1:

conformer  shape                                                                                                                     relative energy (kcal/mol)
1          O1-C2-C3-O4 2°; C2-C3-O4-H16 -4°; C2-C3-C5-O6 61°; C3-C5-O6-H18 81°; C3-C5-C7-C8 -65°; hydrogen bond O4-H···O1 2.01 Å     0.00
2          O1-C2-C3-O4 -1°; C2-C3-O4-H16 -1°; C2-C3-C5-O6 58°; C3-C5-O6-H18 172°; C3-C5-C7-C8 -179°; hydrogen bond O4-H···O1 2.01 Å  0.32
3          O1-C2-C3-O4 7°; C2-C3-O4-H16 -6°; C2-C3-C5-O6 176°; C3-C5-O6-H18 51°; C3-C5-C7-C8 70°; hydrogen bond O4-H···O1 2.03 Å     1.33
4          O1-C2-C3-O4 0°; C2-C3-O4-H16 -1°; C2-C3-C5-O6 60°; C3-C5-O6-H18 176°; C3-C5-C7-C8 -59°; hydrogen bond O4-H···O1 2.01 Å    1.98

O=C[C@@H](O)[C@H](O)Cc1ccccc1:

conformer  shape                                                                                                                     relative energy (kcal/mol)
1          O1-C2-C3-O4 6°; C2-C3-O4-H16 -9°; C2-C3-C5-O6 -59°; C3-C5-O6-H18 -53°; C3-C5-C7-C8 -62°; hydrogen bond O4-H···O1 2.03 Å   0.00
2          O1-C2-C3-O4 1°; C2-C3-O4-H16 -3°; C2-C3-C5-O6 64°; C3-C5-O6-H18 -178°; C3-C5-C7-C8 -178°; hydrogen bond O4-H···O1 2.03 Å  1.34